Bond lengths and angles of COC(=O)OB(O)c1nnc[nH]1, computed (gas phase, atoms numbered as in the SMILES, hydrogens last):

bond: length (Å)
C1-O2: 1.435
O2-C3: 1.317
C3=O4: 1.211
C3-O5: 1.335
O5-B6: 1.392
B6-O7: 1.344
B6-C8: 1.547
C8:N9: 1.318
N9:N10: 1.374
N10:C11: 1.311
C11:N12: 1.352
N12:C8: 1.369

angle: value (degrees)
C1-O2-C3: 114.5
O2-C3-O4: 125.2
O2-C3-O5: 108.9
O4-C3-O5: 125.8
C3-O5-B6: 121.8
O5-B6-O7: 124.4
O5-B6-C8: 117.3
O7-B6-C8: 118.3
B6-C8-N9: 128.3
B6-C8-N12: 122.7
N9-C8-N12: 109.0
C8-N9-N10: 108.0
N9-N10-C11: 107.0
N10-C11-N12: 110.5